Bonds broken and formed (computed, gas phase, 298.15 K, bond dissociation enthalpies in kJ/mol, machine-learned potential, ±3 kJ/mol):

CC(=O)NCC#CCC1CC1 + hydrogen sulfide (S) -> methanethiol (CS) + O=CNCC#CCC1CC1: ΔH 45.0 kJ/mol
  broken: C-C in CC(=O)NCC#CCC1CC1 370.0, S-H in hydrogen sulfide (S) 380.5
  formed: C-S in methanethiol (CS) 311.1, C-H in O=CNCC#CCC1CC1 394.4

NC(Cc1ccccc1)NC(=O)c1ccccc1 + hydrogen ([H][H]) -> benzaldehyde (O=Cc1ccccc1) + NC(N)Cc1ccccc1: ΔH 42.4 kJ/mol
  broken: C-N in NC(Cc1ccccc1)NC(=O)c1ccccc1 408.7, H-H in hydrogen ([H][H]) 435.4
  formed: C-H in benzaldehyde (O=Cc1ccccc1) 380.4, N-H in NC(N)Cc1ccccc1 421.3